**Electron affinities of radicals (calculated, isolated molecules, 298.15 K, ±0.4 kcal/mol)**

radical	anion	electron affinity (kcal/mol)
CC(C)C#CC[NH]	CC(C)C#CC[NH-]	20.7